Tautomeric equilibria (calculated, isolated molecules, 298.15 K, ±0.016 eV):

tautomer A	tautomer B	ΔH (A to B) (eV)	ΔG (A to B) (eV)
ON=CC1CCCN1	O=NCC1CCCN1	0.657	0.646
ON=CC1CCCNC1	O=NCC1CCCNC1	0.659	0.651
ON=CC1CCCO1	O=NCC1CCCO1	0.639	0.644
ON=CC1CCCOC1	O=NCC1CCCOC1	0.665	0.656
ON=CC1CCN1	O=NCC1CCN1	0.664	0.646
ON=CC1CCNCC1	O=NCC1CCNCC1	0.663	0.654
ON=CC1CCNCN1	O=NCC1CCNCN1	0.780	0.768
ON=CC1CCNO1	O=NCC1CCNO1	0.681	0.658
ON=CC1CCOC1	O=NCC1CCOC1	0.685	0.652
ON=CC1CNCOC1	O=NCC1CNCOC1	0.683	0.656
ON=CC1COC1Cl	O=NCC1COC1Cl	0.643	0.639
ON=CC1COCS1	O=NCC1COCS1	0.681	0.671